Distorted molecules, computed positions (Å) and forces (kcal/mol/Å, ±0.2). Atoms in the order of the SMILES, hydrogens last

**CO[C@@H]1C=CCC[C@H]1S**

Energy above the relaxed shape: 6.5 kcal/mol

atom  x (Å)   y (Å)   z (Å)   Fx (kcal/mol/Å)  Fy (kcal/mol/Å)  Fz (kcal/mol/Å)
C1    -0.435  -0.267  2.885   0.2              1.2              -0.4
O2    0.170   0.426   1.816   -1.7             4.1              2.5
C3    -0.270  -0.030  0.545   7.1              -22.1            10.9
C4    0.514   -1.314  0.185   -16.3            95.0             -123.9
C5    0.968   -1.437  -1.112  -7.9             -11.9            48.4
C6    0.755   -0.455  -2.226  -2.6             0.7              6.4
C7    -0.297  0.589   -1.863  0.0              1.0              -0.1
C8    -0.065  1.099   -0.447  4.2              -5.3             -1.6
S9    -1.185  2.491   -0.129  0.1              -1.1             0.1
H10   -1.520  -0.124  2.875   0.0              -0.3             0.1
H11   -0.026  0.143   3.804   -0.1             -0.2             -0.2
H12   -0.221  -1.339  2.851   0.0              -0.1             0.0
H13   -1.345  -0.252  0.603   0.3              0.6              -0.5
H14   0.684   -2.000  0.886   15.6             -60.3            60.7
H15   1.542   -2.328  -1.334  1.5              -0.4             -3.7
H16   0.460   -0.984  -3.133  0.1              -0.6             0.5
H17   1.705   0.036   -2.455  0.1              -0.3             0.4
H18   -0.271  1.419   -2.569  0.0              0.1              -0.1
H19   -1.294  0.147   -1.919  -0.1             0.0              0.0
H20   0.963   1.454   -0.348  -0.4             0.0              -0.1
H21   -0.817  2.668   1.144   0.0              0.0              0.4

**CSCN(C)/C=C/c1cccs1**

Energy above the relaxed shape: 251.2 kcal/mol

atom  x (Å)   y (Å)   z (Å)   Fx (kcal/mol/Å)  Fy (kcal/mol/Å)  Fz (kcal/mol/Å)
C1    2.157   0.677   2.020   -153.5           20.2             47.0
S2    3.220   1.126   0.883   102.9            51.7             -112.4
C3    3.006   -0.051  -0.621  -212.4           -8.8             177.5
N4    1.576   0.126   -1.164  315.8            185.2            -212.4
C5    1.503   1.478   -2.030  -765.4           -172.5           384.4
C6    0.611   -0.189  -0.591  -349.7           -125.3           164.4
C7    -0.792  0.121   -0.734  97.0             -248.1           140.3
C8    -2.086  -0.696  0.009   242.9            66.1             -66.4
C9    -3.286  -0.289  -0.155  -68.1            60.2             -25.5
C10   -4.119  -1.143  0.486   -71.8            -40.7            35.0
C11   -3.410  -2.159  1.084   -105.9           -30.6            38.5
S12   -1.789  -2.033  0.931   32.5             -19.7            3.2
H13   2.286   -0.323  2.220   -3.9             -55.1            23.8
H14   2.315   1.280   2.934   2.4              -8.3             -11.6
H15   0.959   0.870   1.712   69.9             -13.2            19.6
H16   3.612   0.191   -1.283  133.3            38.8             -131.5
H17   2.972   -0.985  -0.103  14.7             -23.2            -11.9
H18   0.670   1.469   -2.768  17.3             -21.0            7.7
H19   2.161   1.650   -2.337  706.1            181.7            -316.9
H20   1.006   2.350   -1.300  44.4             -49.6            -34.3
H21   0.796   -1.050  0.064   -7.4             -1.4             3.9
H22   -1.164  0.877   -1.049  -88.4            216.0            -105.0
H23   -3.570  0.635   -0.606  -1.0             5.6              -11.1
H24   -5.230  -1.020  0.562   28.9             -8.1             -1.0
H25   -3.976  -2.871  1.697   19.5             0.0              -5.3

**C=C[C@@H](CF)N/C=C\C1CC1**

Energy above the relaxed shape: 8.1 kcal/mol

atom  x (Å)   y (Å)   z (Å)   Fx (kcal/mol/Å)  Fy (kcal/mol/Å)  Fz (kcal/mol/Å)
C1    1.953   1.524   2.849   21.7             -4.3             33.1
C2    1.928   1.078   1.621   14.8             -30.3            -50.6
C3    0.873   1.424   0.567   -5.0             7.9              58.7
C4    1.514   2.243   -0.468  -11.7            52.7             -16.2
F5    0.528   2.571   -1.428  7.5              -1.2             3.5
N6    0.328   0.248   -0.021  -21.3            -11.1            -34.4
C7    -0.419  -0.607  0.780   10.9             -7.3             23.0
C8    -1.458  -1.366  0.361   27.9             1.0              50.2
C9    -1.993  -1.354  -0.988  -28.5            11.8             6.4
C10   -1.121  -1.610  -2.147  30.0             -7.4             -19.7
C11   -2.129  -2.648  -1.729  -2.6             -2.7             -4.7
H12   2.774   1.237   3.532   -15.3            6.5              -9.8
H13   1.171   2.141   3.220   -10.0            11.3             8.2
H14   2.738   0.382   1.270   -19.6            17.0             6.1
H15   0.092   2.048   1.106   14.2             -10.4            -14.4
H16   1.904   3.212   -0.082  -7.7             -16.9            -1.2
H17   2.291   1.754   -0.995  17.0             -17.0            -9.7
H18   -0.167  0.435   -0.910  13.9             -0.2             18.3
H19   0.008   -0.675  1.824   -19.0            -1.4             -27.5
H20   -1.848  -2.008  1.165   -3.6             3.4              -16.7
H21   -2.795  -0.626  -1.118  1.8              -4.7             -5.5
H22   -0.052  -1.822  -1.957  -18.6            4.2              -2.4
H23   -1.321  -1.070  -3.073  2.1              -4.1             6.5
H24   -1.790  -3.544  -1.218  0.3              4.8              -3.9
H25   -2.985  -2.768  -2.379  0.8              -1.6             2.9